**Calculated vibrations (gas phase, harmonic)**

C[C@H](B(O)O)[C@@H]1S[C@](O)(C#N)[C@@]1(C(=O)n1cncn1)N(C)C, C11H16BN5O4S

Frequencies (harmonic, cm-1): 43, 48, 65, 79, 94, 101, 112, 132, 142, 164, 170, 188, 199, 208, 214, 231, 243, 249, 258, 262, 272, 305, 327, 335, 356, 378, 406, 432, 459, 486, 491, 511, 544, 545, 561, 578, 614, 637, 650, 669, 679, 714, 745, 788, 818, 888, 905, 911, 924, 925, 961, 997, 1008, 1016, 1025, 1028, 1044, 1074, 1079, 1091, 1116, 1134, 1152, 1164, 1176, 1194, 1200, 1225, 1235, 1279, 1296, 1303, 1318, 1322, 1367, 1377, 1395, 1407, 1414, 1431, 1434, 1454, 1485, 1489, 1502, 1506, 1514, 1515, 1531, 1562, 1791, 2260, 3014, 3025, 3025, 3030, 3098, 3098, 3106, 3110, 3111, 3133, 3168, 3273, 3287, 3676, 3858, 3895
Zero-point energy: 765 kJ/mol
Entropy at 298.15 K (vibrations below 60 cm^-1 counted as 60): 635.4 J/(mol K)
Rotational constants (GHz): 0.370, 0.261, 0.221

NS(=O)(=O)c1c(F)c(O)c(C(=O)O)c2[nH]nnc12, C7H5FN4O5S

Frequencies (harmonic, cm-1): 40, 54, 91, 137, 143, 150, 169, 204, 231, 270, 276, 321, 356, 363, 378, 410, 424, 468, 474, 478, 488, 507, 574, 581, 594, 628, 676, 688, 706, 731, 760, 780, 792, 817, 903, 926, 989, 1001, 1066, 1069, 1125, 1178, 1213, 1222, 1269, 1303, 1342, 1370, 1406, 1439, 1443, 1466, 1500, 1544, 1608, 1647, 1669, 1765, 3484, 3499, 3627, 3670, 3762
Zero-point energy: 384 kJ/mol
Entropy at 298.15 K (vibrations below 60 cm^-1 counted as 60): 507.3 J/(mol K)
Rotational constants (GHz): 0.682, 0.308, 0.222